## Vibrations (computed, isolated molecules, harmonic)

### C=CCBOc1ccccc1, C9H11BO

Vibrational wavenumbers, cm⁻¹: 34, 50, 75, 106, 146, 179, 284, 368, 420, 421, 454, 520, 576, 624, 661, 695, 704, 769, 812, 840, 861, 917, 923, 944, 978, 981, 1001, 1019, 1020, 1044, 1093, 1095, 1126, 1172, 1186, 1225, 1258, 1281, 1319, 1329, 1348, 1382, 1428, 1467, 1491, 1531, 1642, 1649, 1692, 2601, 2985, 3054, 3140, 3156, 3187, 3194, 3204, 3211, 3216, 3234
Zero-point energy: 468.5 kJ/mol
Entropy at 298.15 K (vibrations below 60 cm^-1 counted as 60): 429.2 J/(mol K)
Rotational constants (GHz): 3.375, 0.486, 0.437

### C=CCBS(C)(=O)=O, C4H9BO2S

Vibrational wavenumbers, cm⁻¹: 46, 82, 136, 165, 203, 258, 277, 310, 348, 440, 488, 494, 643, 687, 762, 784, 858, 910, 961, 970, 974, 998, 1059, 1066, 1087, 1133, 1163, 1216, 1320, 1332, 1342, 1448, 1457, 1462, 1481, 1634, 2683, 3056, 3116, 3145, 3161, 3173, 3177, 3202, 3249
Zero-point energy: 346.7 kJ/mol
Entropy at 298.15 K (vibrations below 60 cm^-1 counted as 60): 398.5 J/(mol K)
Rotational constants (GHz): 2.994, 1.328, 1.183

### C=CCBc1ccc(Cl)cc1, C9H10BCl

Vibrational wavenumbers, cm⁻¹: 19, 45, 80, 111, 156, 239, 269, 291, 340, 410, 422, 459, 491, 583, 639, 643, 688, 723, 822, 831, 850, 916, 921, 941, 982, 991, 996, 1022, 1035, 1066, 1116, 1119, 1132, 1193, 1201, 1234, 1303, 1323, 1324, 1345, 1419, 1425, 1462, 1526, 1598, 1631, 1689, 2583, 2964, 3075, 3141, 3152, 3182, 3185, 3211, 3212, 3236
Zero-point energy: 430.4 kJ/mol
Entropy at 298.15 K (vibrations below 60 cm^-1 counted as 60): 435.8 J/(mol K)
Rotational constants (GHz): 3.441, 0.336, 0.317